Conformers of c1ccc(NC[C@@H]2C[C@@H]3CCCC[C@H]3CN2)cc1, computed (gas phase, atoms numbered as in the SMILES, hydrogens last, ±0.1 kcal/mol)

| conformer | shape | energy above the lowest (kcal/mol) |
| --- | --- | --- |
| 1 | C3-C4-N5-C6 -20°; C4-N5-C6-C7 -170°; N5-C6-C7-C8 -178°; C6 on C7 equatorial; C10 on C9 equatorial; C13 on C14 equatorial; C8 on C9 equatorial; C15 on C14 equatorial | 0.00 |
| 2 | C3-C4-N5-C6 19°; C4-N5-C6-C7 172°; N5-C6-C7-C8 65°; C6 on C7 equatorial; C10 on C9 equatorial; C13 on C14 equatorial; C8 on C9 equatorial; C15 on C14 equatorial | 0.12 |
| 3 | C3-C4-N5-C6 -156°; C4-N5-C6-C7 60°; N5-C6-C7-C8 173°; C6 on C7 equatorial; C10 on C9 equatorial; C13 on C14 equatorial; C8 on C9 equatorial; C15 on C14 equatorial | 0.67 |
| 4 | C3-C4-N5-C6 -165°; C4-N5-C6-C7 -90°; N5-C6-C7-C8 -63°; C6 on C7 equatorial; C10 on C9 equatorial; C13 on C14 equatorial; C8 on C9 equatorial; C15 on C14 equatorial | 2.54 |
| 5 | C3-C4-N5-C6 -15°; C4-N5-C6-C7 169°; N5-C6-C7-C8 177°; C6 on C7 equatorial; C10 on C9 equatorial; C13 on C14 equatorial; C8 on C9 equatorial; C15 on C14 equatorial | 2.81 |